Relaxed molecules: computed positions (Å); atoms in the order of the SMILES, hydrogens last

C#CCC(=C=O)c1ccc([N+](=O)[O-])cc1:

atom  x (Å)   y (Å)   z (Å)
C1    2.884   -0.293  -2.581
C2    1.887   -0.935  -2.372
C3    0.672   -1.706  -2.101
C4    0.310   -1.744  -0.630
C5    0.426   -2.906  -0.008
O6    0.524   -3.930  0.528
C7    -0.155  -0.564  0.104
C8    -0.251  0.671   -0.545
C9    -0.705  1.795   0.132
C10   -1.061  1.678   1.463
N11   -1.540  2.860   2.179
O12   -1.605  3.913   1.560
O13   -1.851  2.723   3.355
C14   -0.974  0.468   2.140
C15   -0.522  -0.644  1.456
H16   3.767   0.268   -2.766
H17   -0.162  -1.279  -2.661
H18   0.804   -2.722  -2.474
H19   0.046   0.769   -1.579
H20   -0.780  2.753   -0.359
H21   -1.259  0.415   3.178
H22   -0.456  -1.588  1.982

C=C[C@@H](CCl)OC/C=C/[Si](C)(C)C:

atom  x (Å)   y (Å)   z (Å)
C1    2.041   -0.575  2.964
C2    0.812   -0.323  3.412
C3    -0.424  -0.545  2.590
C4    -1.331  -1.552  3.262
Cl5   -2.685  -2.015  2.201
O6    -1.166  0.654   2.462
C7    -0.604  1.565   1.524
C8    -0.719  1.054   0.120
C9    0.314   0.911   -0.720
Si10  0.177   0.262   -2.462
C11   0.829   1.550   -3.648
C12   -1.609  -0.122  -2.842
C13   1.209   -1.290  -2.603
H14   2.199   -0.961  1.966
H15   2.913   -0.406  3.578
H16   0.657   0.079   4.407
H17   -0.139  -0.926  1.603
H18   -0.783  -2.459  3.499
H19   -1.759  -1.129  4.167
H20   0.443   1.774   1.765
H21   -1.179  2.482   1.648
H22   -1.725  0.779   -0.187
H23   1.295   1.190   -0.333
H24   0.802   1.185   -4.677
H25   0.239   2.465   -3.598
H26   1.865   1.807   -3.416
H27   -2.231  0.772   -2.779
H28   -2.014  -0.863  -2.152
H29   -1.704  -0.521  -3.853
H30   2.249   -1.098  -2.336
H31   0.832   -2.070  -1.940
H32   1.195   -1.679  -3.622

CC[C@@H](Br)c1ccncc1:

atom  x (Å)   y (Å)   z (Å)
C1    0.213   1.521   -1.831
C2    -0.699  0.301   -1.884
C3    -1.304  0.001   -0.524
Br4   -2.594  -1.471  -0.705
C5    -0.304  -0.353  0.535
C6    -0.236  0.377   1.714
C7    0.724   0.045   2.665
N8    1.601   -0.948  2.516
C9    1.526   -1.647  1.377
C10   0.608   -1.394  0.370
H11   1.062   1.352   -1.171
H12   -0.326  2.396   -1.468
H13   0.596   1.751   -2.823
H14   -1.511  0.467   -2.591
H15   -0.147  -0.573  -2.233
H16   -1.911  0.838   -0.187
H17   -0.920  1.195   1.898
H18   0.790   0.604   3.590
H19   2.240   -2.453  1.271
H20   0.593   -2.010  -0.517